Vibrations of CO[C@@H]1CSc2[nH]cnc2C[C@@H]1O, C8H12N2O2S (computed, gas phase, harmonic):

Harmonic vibrations (cm^-1): 53, 74, 100, 136, 177, 208, 221, 240, 287, 327, 329, 354, 391, 426, 451, 502, 513, 594, 642, 660, 687, 757, 779, 824, 856, 899, 941, 955, 992, 1022, 1067, 1099, 1114, 1141, 1163, 1182, 1200, 1217, 1219, 1234, 1256, 1269, 1299, 1346, 1358, 1375, 1396, 1412, 1439, 1453, 1464, 1468, 1483, 1505, 1513, 1516, 1596, 3001, 3007, 3011, 3036, 3064, 3070, 3113, 3134, 3142, 3262, 3670, 3814
Zero-point energy: 535.3 kJ/mol
Entropy at 298.15 K (vibrations below 60 cm^-1 counted as 60): 455.9 J/(mol K)
Rotational constants (GHz): 1.367, 0.523, 0.419